Enthalpies of isomers (computed, isolated molecules, 298.15 K)

**C8H11FO3 (±0.2 kcal/mol)**

isomer: enthalpy above the lowest of these (kcal/mol)
- CC(=O)O[C@H]1C[C@H](F)CCC1=O: 0.0
- CC(=O)O[C@H]1C[C@@H](F)CCC1=O: 1.1

**C7H11NO4S (±0.2 kcal/mol)**

- C=C[C@H](O/C=C\S(C)(=O)=O)C(N)=O: 0.0
- C=C[C@H](O/C=C/S(C)(=O)=O)C(N)=O: 1.2

**C18H29NS (±0.3 kcal/mol)**

- C1CC[C@H]2[C@H](C1)CCN2C[C@H]1CC[C@]23CC[C@@H]2CS[C@H]13: 9.8
- C1CC[C@H]2[C@H](C1)CCN2C[C@@H]1CC[C@]23CC[C@H]2CS[C@@H]13: 0.0
- C1CC[C@H]2[C@H](C1)CCN2C[C@@H]1CC[C@]23CC[C@@H]2CS[C@H]13: 8.7
- C1CC[C@H]2[C@H](C1)CCN2C[C@@H]1CC[C@]23CC[C@@H]2CS[C@@H]13: 52.0

**C8H15BrOSi (±0.2 kcal/mol)**

- C=C(CO/C=C\Br)[Si](C)(C)C: 0.0
- C=C(CO/C=C/Br)[Si](C)(C)C: 1.1

**C6H9NO4 (±0.2 kcal/mol)**

- CO/C=N/OC(=O)CC(C)=O: 0.0
- CO/C=N\OC(=O)CC(C)=O: 4.0

**C9H13BN4O2S (±0.7 kcal/mol)**

- CC(C)OB(OCc1ccns1)c1cn[nH]n1: 57.7
- CS[C@H](N)c1cc2[nH]c(B(O)O)nc2cc1N: 0.0